**Geometry (computed, gas phase, Å, at the energy minimum)**

25
C11H8ClF3O2
H 1.4562 1.0009 -0.5584
C 0.6184 -2.6909 0.5994
F -0.8248 2.2403 3.4114
H -1.3295 1.9895 -1.2759
C -1.1724 -2.6674 -1.0252
C 0.9230 -1.3746 0.2711
H 1.5975 0.2696 -2.9035
F 0.4798 3.7486 2.6257
H 1.7304 -0.8702 0.7848
C -0.4285 -3.3252 -0.0536
C 0.3239 2.4318 2.7626
C -0.6179 2.1741 0.6587
O 0.3521 1.7905 1.5779
C 0.7271 0.8395 -2.5355
C 0.5065 0.7520 -1.0388
H -1.3797 2.8429 1.0273
H -1.4361 -0.8357 -2.0968
F 1.3099 1.9622 3.5000
H 1.1831 -3.2203 1.3523
Cl -0.8167 -4.9620 0.3509
H -1.9813 -3.1803 -1.5234
O 0.0099 1.4379 -3.2975
C -0.8577 -1.3528 -1.3416
C 0.1900 -0.6942 -0.6969
C -0.5633 1.6937 -0.5750

Structure: O=C[C@@H](/C=C\OC(F)(F)F)c1ccc(Cl)cc1

17
C5H9F2P
F 2.2319 -0.7448 1.1594
H 0.5551 1.3983 0.9940
H 0.2668 -2.0096 -1.5717
H -1.9299 1.4021 1.2906
C -0.8719 0.3816 -0.3651
C 1.9609 -1.0647 -0.1397
C -0.8125 -0.9307 0.3698
H 1.8864 -0.1350 -0.6993
H -2.1300 2.2185 -0.3245
H -1.0025 0.2993 -1.4365
F 3.0277 -1.7598 -0.6191
H -1.7715 -1.4502 0.3033
P 0.4549 -2.1619 -0.1782
C -0.0536 1.5483 0.1142
C -1.5466 1.5527 0.2921
H -0.6330 -0.7590 1.4339
H 0.3678 2.2147 -0.6233

Structure: FC(F)[P@@H]CC1CC1

25
C10H11FO2S
O -1.6119 -3.5833 -0.6715
H 2.8945 3.1640 -0.8011
H -2.7076 1.9792 -0.2058
H 2.0376 -0.0363 1.8675
C -0.4150 -1.8818 0.4315
C 1.2192 -0.2925 1.2080
H -1.8076 -3.2613 1.3412
C 1.4204 1.9928 0.2029
S -0.9054 1.5019 -1.7352
C -0.8870 -0.9472 -0.4838
H -1.2583 2.9597 0.1586
C 0.6339 -1.5492 1.2840
C 0.7624 0.6405 0.2812
H -1.7036 -1.1974 -1.1446
O 1.0871 2.8832 0.9549
C -1.0631 -3.2335 0.5416
F -0.1076 -4.1699 0.9115
H 3.3314 1.4513 -0.5531
H 2.1570 1.8722 -1.7918
H 1.0013 -2.2775 1.9921
C -1.8842 2.5483 -0.6288
C 2.5253 2.1428 -0.8035
C -0.3021 0.3157 -0.5627
H -2.1384 -4.3768 -0.5504
H -2.2784 3.3552 -1.2425

Structure: CSc1cc([C@@H](O)F)ccc1C(C)=O

21
C7H10ClNO2
C -0.0344 -0.3188 1.3232
H 0.3442 -0.7593 2.2458
H 1.8856 -0.9555 0.4904
H -1.4078 -0.5097 -2.1344
O -0.7387 -1.9972 -0.1872
N -0.2566 1.1037 1.5096
C -0.3080 -0.5436 -2.0803
C 0.9956 -0.4208 0.1700
C 0.0546 1.7697 0.2434
H 0.9549 -2.0322 -1.3031
H 1.5494 1.1660 -1.2458
C 1.3101 1.0322 -0.1944
H -0.7402 1.6563 -0.5053
H 0.2195 2.8328 0.4060
C 0.2797 -1.2837 -0.8909
O 0.3923 -0.0544 -2.9325
C -1.2055 -1.2225 0.8574
H -1.5879 -1.8837 1.6258
Cl -2.6664 -0.2526 0.3663
H -1.1937 1.3012 1.8315
H 2.1532 1.3720 0.4045

Structure: O=C[C@@H]1O[C@H](Cl)[C@@H]2NCC[C@@H]21

17
C6H8OS2
H -2.0027 -2.2672 0.9872
H 3.7671 -0.8138 1.4775
H -3.0073 1.8905 -0.7091
H 4.0471 0.9351 0.9492
S -2.2475 -0.3397 -1.1665
C -2.7494 1.3309 -1.6029
H 1.7111 1.0884 0.2109
C -0.0855 -1.0514 0.3863
H 1.6594 -1.8631 1.1693
S -0.8482 -2.6432 0.4234
H -1.9445 1.8362 -2.1274
H -3.6170 1.2317 -2.2497
C -0.8405 0.1020 -0.1815
C 1.2124 -0.9641 0.7574
O -0.5298 1.2581 0.0041
C 3.3749 0.0951 1.0400
C 2.1002 0.1746 0.6318

Structure: C=C/C=C(/S)C(=O)SC

17
C6H8OS2
C 2.1314 -2.8105 -0.2136
C -0.8824 -0.0171 -0.2315
H 1.9884 -3.0294 -1.2666
H 3.1851 -2.8741 0.0451
C -0.3619 1.1438 0.2213
H 0.5062 3.5315 1.1199
C -1.0966 2.3801 0.3639
H -1.1050 4.4176 0.9247
S -2.5647 -0.1678 -0.7067
H 0.6847 1.1648 0.5019
C -0.5353 3.5058 0.8280
H -2.4329 -1.4535 -1.0602
H -2.1419 2.3828 0.0797
C -0.0582 -1.2525 -0.3579
H 1.5537 -3.5040 0.3886
O -0.5081 -2.2975 -0.7773
S 1.6375 -1.1198 0.1407

Structure: C=C/C=C(\S)C(=O)SC